A molecule relaxed and distorted, calculated positions (Å). Atoms in the order of the SMILES, hydrogens last

OB(O)[C@H]1CC[C@@H](C(F)(F)F)CC1

Relaxed:
atom x y z
O1 0.839 -2.294 -2.192
B2 -0.103 -1.316 -2.270
O3 -0.600 -1.021 -3.512
C4 -0.550 -0.559 -0.961
C5 -0.170 -1.297 0.325
C6 -0.624 -0.540 1.569
C7 -0.144 0.914 1.617
C8 1.298 1.037 2.057
F9 1.660 2.324 2.177
F10 1.490 0.470 3.257
F11 2.174 0.468 1.217
C12 -0.417 1.640 0.296
C13 0.039 0.863 -0.937
H14 1.048 -2.658 -3.055
H15 -1.265 -0.333 -3.499
H16 -1.645 -0.451 -0.981
H17 0.908 -1.450 0.342
H18 -0.619 -2.292 0.332
H19 -0.317 -1.063 2.474
H20 -1.717 -0.510 1.579
H21 -0.687 1.432 2.411
H22 -1.497 1.783 0.232
H23 0.033 2.633 0.315
H24 -0.261 1.417 -1.830
H25 1.129 0.801 -0.960

129.5 kJ/mol higher:
atom x y z
O1 0.826 -2.303 -2.189
B2 -0.028 -1.344 -2.270
O3 -0.663 -1.043 -3.543
C4 -0.534 -0.600 -0.929
C5 -0.207 -1.280 0.394
C6 -0.582 -0.600 1.616
C7 -0.184 0.939 1.654
C8 1.310 1.064 2.034
F9 1.671 2.332 2.266
F10 1.475 0.495 3.305
F11 2.211 0.449 1.223
C12 -0.391 1.591 0.326
C13 0.049 0.867 -0.899
H14 1.011 -2.658 -3.001
H15 -1.279 -0.305 -3.462
H16 -1.641 -0.420 -0.998
H17 0.841 -1.425 0.354
H18 -0.671 -2.257 0.329
H19 -0.294 -1.020 2.459
H20 -1.673 -0.566 1.552
H21 -0.745 1.494 2.370
H22 -1.522 1.746 0.287
H23 -0.012 2.665 0.294
H24 -0.241 1.385 -1.829
H25 1.179 0.758 -0.938